**Computed deprotonation enthalpies (gas phase, 298.15 K, ±0.5 kcal/mol)**

CC(C)c1ccc(C(N)=O)cc1

ion formed: atom; deprotonation enthalpy (kcal/mol)
CC(C)c1ccc(C([NH-])=O)cc1: N; 354.6

O=C1CC(F)CCN1

O=C1CC(F)CC[N-]1: N; 359.5
O=C1[CH-]C(F)CCN1: C; 362.4

CC(=O)NC(=Cc1nn[nH]n1)c1cnc(C)c2c1CC(C(=O)O)O2

CC(=O)NC(=Cc1nn[n-]n1)c1cnc(C)c2c1CC(C(=O)O)O2: N; 315.9
CC(=O)NC(=Cc1nn[nH]n1)c1cnc(C)c2c1CC(C(=O)[O-])O2: O; 324.1
[CH2-]C(=O)NC(=Cc1nn[nH]n1)c1cnc(C)c2c1CC(C(=O)O)O2: C; 356.3
CC(=O)NC(=Cc1nn[nH]n1)c1cnc(C)c2c1C[C-](C(=O)O)O2: C; 358.4

CC(C)CC(CO)C(=O)NCBr

CC(C)CC(CO)C(=O)[N-]CBr: N; 337.2
CC(C)C[C-](CO)C(=O)NCBr: C; 353.6

CN(C)CCCC#N

CN(C)CC[CH-]C#N: C; 374.7

CC(=O)ON=CS(C)=O

[CH2-]C(=O)ON=CS(C)=O: C; 354.8
[CH2-]S(=O)C=NOC(C)=O: C; 357.5

NCC(=O)C(=O)c1ccncc1

N[CH-]C(=O)C(=O)c1ccncc1: C; 340.0
[NH-]CC(=O)C(=O)c1ccncc1: N; 362.5

OCCc1ncon1

[O-]CCc1ncon1: O; 370.9

c1ccc(OCC2NC3CCCNC3O2)nc1

c1ccc(OCC2[N-]C3CCCNC3O2)nc1: N; 372.2